Computed bond dissociation enthalpies (isolated molecules, 298.15 K, ±0.4 kcal/mol)

CCC(C)S(C)=O

| bond | radicals formed | bond dissociation enthalpy (kcal/mol) |
| --- | --- | --- |
| C-C | [CH3] + [CH2]C(C)S(C)=O | 88.0 |
| C-C | [CH2]C + C[CH]S(C)=O | 86.3 |
| C-C | CC[CH]S(C)=O + [CH3] | 87.6 |
| C-S | C[CH]CC + C[S]=O | 52.8 |
| C-S | CCC(C)[S]=O + [CH3] | 53.5 |
| C-H | [CH2]CC(C)S(C)=O + [H] | 101.2 |
| C-H | C[CH]C(C)S(C)=O + [H] | 96.3 |
| C-H | CC[C](C)S(C)=O + [H] | 95.5 |
| C-H | [CH2]C(CC)S(C)=O + [H] | 99.0 |
| C-H | [CH2]S(=O)C(C)CC + [H] | 100.0 |

CCC(C)SC

| bond | radicals formed | bond dissociation enthalpy (kcal/mol) |
| --- | --- | --- |
| C-C | [CH3] + [CH2]C(C)SC | 88.2 |
| C-C | [CH2]C + C[CH]SC | 81.2 |
| C-C | CC[CH]SC + [CH3] | 82.3 |
| C-S | C[CH]CC + C[S] | 71.5 |
| C-S | CCC(C)[S] + [CH3] | 73.3 |
| C-H | [CH2]CC(C)SC + [H] | 101.3 |
| C-H | C[CH]C(C)SC + [H] | 97.2 |
| C-H | CC[C](C)SC + [H] | 92.1 |
| C-H | [CH2]C(CC)SC + [H] | 100.6 |
| C-H | [CH2]SC(C)CC + [H] | 93.2 |

CCC(C)[N+](=O)[O-]

| bond | radicals formed | bond dissociation enthalpy (kcal/mol) |
| --- | --- | --- |
| C-C | [CH3] + [CH2]C(C)[N+](=O)[O-] | 91.7 |
| C-C | [CH2]C + C[CH][N+](=O)[O-] | 86.8 |
| C-C | CC[CH][N+](=O)[O-] + [CH3] | 88.3 |
| C-H | [CH2]CC(C)[N+](=O)[O-] + [H] | 102.1 |
| C-H | C[CH]C(C)[N+](=O)[O-] + [H] | 99.4 |
| C-H | CC[C](C)[N+](=O)[O-] + [H] | 93.9 |
| C-H | [CH2]C(CC)[N+](=O)[O-] + [H] | 103.0 |
| C-N | C[CH]CC + O=[N+][O-] | 63.3 |